**Conformers (calculated, gas phase, atoms numbered as in the SMILES, hydrogens last, ±0.1 kcal/mol)**

CS(=O)(=O)/C(=C\OB(OC(N)=O)c1nc[nH]n1)c1nc[nH]n1:

conformer	shape	relative energy (kcal/mol)
1	C1-S2-C5-C6 124°; C5-C6-O7-B8 50°; C6-O7-B8-O9 26°; O7-B8-O9-C10 21°; B8-O9-C10-N11 -145°	0.00
2	C1-S2-C5-C6 106°; C5-C6-O7-B8 -172°; C6-O7-B8-O9 -174°; O7-B8-O9-C10 2°; B8-O9-C10-N11 -17°; hydrogen bond N11-H···O3 1.99 Å	1.43
3	C1-S2-C5-C6 67°; C5-C6-O7-B8 169°; C6-O7-B8-O9 -10°; O7-B8-O9-C10 156°; B8-O9-C10-N11 138°	4.08
4	C1-S2-C5-C6 -114°; C5-C6-O7-B8 176°; C6-O7-B8-O9 -173°; O7-B8-O9-C10 -154°; B8-O9-C10-N11 -150°	5.41
5	C1-S2-C5-C6 26°; C5-C6-O7-B8 -158°; C6-O7-B8-O9 7°; O7-B8-O9-C10 47°; B8-O9-C10-N11 -165°	6.69

CS(=O)(=O)/C(=C/c1ccc(B(O)O)cc1)n1ncnn1:

conformer	shape	relative energy (kcal/mol)
1	C1-S2-C5-C6 111°; C5-C6-C7-C8 27°; C9-C10-B11-O12 7°; C10-B11-O12-H27 -179°; C10-B11-O13-H28 2°	0.00
2	C1-S2-C5-C6 -110°; C5-C6-C7-C8 -25°; C9-C10-B11-O12 1°; C10-B11-O12-H27 -180°; C10-B11-O13-H28 -180°	1.41
3	C1-S2-C5-C6 -108°; C5-C6-C7-C8 -26°; C9-C10-B11-O12 0°; C10-B11-O12-H27 179°; C10-B11-O13-H28 -180°	1.61
4	C1-S2-C5-C6 -104°; C5-C6-C7-C8 21°; C9-C10-B11-O12 180°; C10-B11-O12-H27 180°; C10-B11-O13-H28 180°	2.25
5	C1-S2-C5-C6 110°; C5-C6-C7-C8 27°; C9-C10-B11-O12 32°; C10-B11-O12-H27 5°; C10-B11-O13-H28 6°	2.92

CS(=O)(=O)/C(=C\c1ncsn1)[C@@H]1CC[C@@H](NNCN2CCCS2)C1:

conformer	shape	relative energy (kcal/mol)
1	C1-S2-C5-C6 88°; C5-C6-C7-N8 -54°; S2-C5-C12-C13 -83°; C14-C15-N16-N17 -73°; C15-N16-N17-C18 -89°	0.00
2	C1-S2-C5-C6 85°; C5-C6-C7-N8 -50°; S2-C5-C12-C13 57°; C14-C15-N16-N17 49°; C15-N16-N17-C18 -102°	1.25
3	C1-S2-C5-C6 88°; C5-C6-C7-N8 127°; S2-C5-C12-C13 -171°; C14-C15-N16-N17 -58°; C15-N16-N17-C18 -90°	4.39
4	C1-S2-C5-C6 85°; C5-C6-C7-N8 126°; S2-C5-C12-C13 58°; C14-C15-N16-N17 -70°; C15-N16-N17-C18 -151°	4.54